# Electron affinities of radicals (calculated, isolated molecules, 298.15 K, ±2 kJ/mol)

| radical | anion | electron affinity (kJ/mol) |
| --- | --- | --- |
| [NH]CCC=CC=O | [NH-]CCC=CC=O | 123.9 |
| NC(=O)[CH]NC(=O)c1cccc(F)c1 | NC(=O)[CH-]NC(=O)c1cccc(F)c1 | 174.2 |
| [CH2]C(=O)CC1CCO1 | [CH2-]C(=O)CC1CCO1 | 194.3 |
| CC(=O)[CH]C1CCO1 | CC(=O)[CH-]C1CCO1 | 199.9 |
| [CH2]C(=O)NCNC(=O)C(N)C(=O)O | [CH2-]C(=O)NCNC(=O)C(N)C(=O)O | 211.0 |
| O=C([CH]Cl)NCCl | O=C([CH-]Cl)NCCl | 212.0 |
| CC(=O)NCNC(=O)[C](N)C(=O)O | CC(=O)NCNC(=O)[C-](N)C(=O)O | 216.5 |
| O=C(F)[CH]c1ccncc1 | O=C(F)[CH-]c1ccncc1 | 276.2 |
| [NH]C(=O)CNC(=O)c1cccc(F)c1 | [NH-]C(=O)CNC(=O)c1cccc(F)c1 | 343.7 |
| CC(=O)[N]CNC(=O)C(N)C(=O)O | CC(=O)[N-]CNC(=O)C(N)C(=O)O | 344.6 |
| O=C(CCl)[N]CCl | O=C(CCl)[N-]CCl | 345.7 |
| NC(=O)C[N]C(=O)c1cccc(F)c1 | NC(=O)C[N-]C(=O)c1cccc(F)c1 | 348.5 |
| CC(=O)NC[N]C(=O)C(N)C(=O)O | CC(=O)NC[N-]C(=O)C(N)C(=O)O | 351.9 |
| CC(=O)NCNC(=O)C(N)C([O])=O | CC(=O)NCNC(=O)C(N)C(=O)[O-] | 417.5 |